Bond lengths and angles of CC(=O)N[C@H]1C[C@H]2[C@@H](CCC[C@H]2C(=O)Nc2ccnnn2)[C@H](N)C1, computed (isolated molecules, atoms numbered as in the SMILES, hydrogens last)

bond: length (Å)
C1-C2: 1.510
C2=O3: 1.219
C2-N4: 1.358
N4-C5: 1.457
C5-C6: 1.526
C6-C7: 1.524
C7-C8: 1.536
C8-C9: 1.527
C9-C10: 1.524
C10-C11: 1.523
C11-C12: 1.539
C12-C13: 1.518
C13=O14: 1.215
C13-N15: 1.380
N15-C16: 1.382
C16:C17: 1.388
C17:C18: 1.378
C18:N19: 1.338
N19:N20: 1.319
N20:N21: 1.316
C8-C22: 1.529
C22-N23: 1.462
C22-C24: 1.531
C24-C5: 1.523
C12-C7: 1.534
N21:C16: 1.341

angle: value (degrees)
C1-C2-O3: 122.1
C1-C2-N4: 115.8
O3-C2-N4: 122.1
C2-N4-C5: 121.6
N4-C5-C6: 111.7
N4-C5-C24: 109.8
C6-C5-C24: 109.9
C5-C6-C7: 111.6
C6-C7-C8: 112.3
C6-C7-C12: 111.8
C8-C7-C12: 113.4
C7-C8-C9: 110.5
C7-C8-C22: 110.0
C9-C8-C22: 111.7